Computed conformers (gas phase, atoms numbered as in the SMILES, hydrogens last, from a machine-learned potential, ±0.4 kJ/mol)

C=CC(=O)OCCF:

| conformer | shape | ΔE (kJ/mol) |
| --- | --- | --- |
| 1 | C1-C2-C3-O4 0°; C2-C3-O5-C6 -180°; C3-O5-C6-C7 -81°; O5-C6-C7-F8 -67° | 0.00 |
| 2 | C1-C2-C3-O4 0°; C2-C3-O5-C6 180°; C3-O5-C6-C7 180°; O5-C6-C7-F8 70° | 1.03 |
| 3 | C1-C2-C3-O4 -179°; C2-C3-O5-C6 180°; C3-O5-C6-C7 81°; O5-C6-C7-F8 67° | 1.85 |
| 4 | C1-C2-C3-O4 178°; C2-C3-O5-C6 179°; C3-O5-C6-C7 -179°; O5-C6-C7-F8 69° | 2.80 |
| 5 | C1-C2-C3-O4 -1°; C2-C3-O5-C6 180°; C3-O5-C6-C7 -179°; O5-C6-C7-F8 -179° | 4.54 |

C=CC(=O)OCCl:

| conformer | shape | ΔE (kJ/mol) |
| --- | --- | --- |
| 1 | C1-C2-C3-O4 0°; C2-C3-O5-C6 177°; C3-O5-C6-Cl7 -86° | 0.00 |
| 2 | C1-C2-C3-O4 0°; C2-C3-O5-C6 180°; C3-O5-C6-Cl7 -180° | 6.46 |
| 3 | C1-C2-C3-O4 -180°; C2-C3-O5-C6 -180°; C3-O5-C6-Cl7 179° | 7.79 |

C=CC(=O)OCO:

| conformer | shape | ΔE (kJ/mol) |
| --- | --- | --- |
| 1 | C1-C2-C3-O4 1°; C2-C3-O5-C6 179°; C3-O5-C6-O7 68°; O5-C6-O7-H13 -73°; hydrogen bond O7-H···O4 2.20 Å | 0.00 |
| 2 | C1-C2-C3-O4 -177°; C2-C3-O5-C6 179°; C3-O5-C6-O7 68°; O5-C6-O7-H13 -73°; hydrogen bond O7-H···O4 2.21 Å | 1.66 |
| 3 | C1-C2-C3-O4 -1°; C2-C3-O5-C6 -180°; C3-O5-C6-O7 180°; O5-C6-O7-H13 -70° | 15.36 |
| 4 | C1-C2-C3-O4 -177°; C2-C3-O5-C6 -179°; C3-O5-C6-O7 180°; O5-C6-O7-H13 71° | 17.00 |

C=CC(=O)OCOC(C)=O:

| conformer | shape | ΔE (kJ/mol) |
| --- | --- | --- |
| 1 | C1-C2-C3-O4 176°; C2-C3-O5-C6 177°; C3-O5-C6-O7 -83°; O5-C6-O7-C8 -80°; C6-O7-C8-C9 178° | 0.00 |
| 2 | C1-C2-C3-O4 -1°; C2-C3-O5-C6 179°; C3-O5-C6-O7 179°; O5-C6-O7-C8 82°; C6-O7-C8-C9 -179° | 2.85 |
| 3 | C1-C2-C3-O4 0°; C2-C3-O5-C6 179°; C3-O5-C6-O7 -81°; O5-C6-O7-C8 179°; C6-O7-C8-C9 -178° | 3.03 |
| 4 | C1-C2-C3-O4 178°; C2-C3-O5-C6 178°; C3-O5-C6-O7 179°; O5-C6-O7-C8 82°; C6-O7-C8-C9 -179° | 4.52 |
| 5 | C1-C2-C3-O4 -179°; C2-C3-O5-C6 -178°; C3-O5-C6-O7 81°; O5-C6-O7-C8 -178°; C6-O7-C8-C9 178° | 4.64 |

C=CC(=O)OCOc1ccccc1:

| conformer | shape | ΔE (kJ/mol) |
| --- | --- | --- |
| 1 | C1-C2-C3-O4 1°; C2-C3-O5-C6 175°; C3-O5-C6-O7 -84°; O5-C6-O7-C8 -74°; C6-O7-C8-C9 -170° | 0.00 |
| 2 | C1-C2-C3-O4 176°; C2-C3-O5-C6 174°; C3-O5-C6-O7 -82°; O5-C6-O7-C8 -74°; C6-O7-C8-C9 9° | 1.38 |
| 3 | C1-C2-C3-O4 0°; C2-C3-O5-C6 178°; C3-O5-C6-O7 -130°; O5-C6-O7-C8 78°; C6-O7-C8-C9 -179° | 1.65 |
| 4 | C1-C2-C3-O4 0°; C2-C3-O5-C6 180°; C3-O5-C6-O7 -179°; O5-C6-O7-C8 -77°; C6-O7-C8-C9 -172° | 3.00 |
| 5 | C1-C2-C3-O4 1°; C2-C3-O5-C6 180°; C3-O5-C6-O7 -174°; O5-C6-O7-C8 78°; C6-O7-C8-C9 172° | 3.15 |

C=CC(=O)OCSC:

| conformer | shape | ΔE (kJ/mol) |
| --- | --- | --- |
| 1 | C1-C2-C3-O4 -1°; C2-C3-O5-C6 -179°; C3-O5-C6-S7 -180°; O5-C6-S7-C8 -70° | 0.00 |
| 2 | C1-C2-C3-O4 0°; C2-C3-O5-C6 -180°; C3-O5-C6-S7 -176°; O5-C6-S7-C8 -69° | 0.02 |
| 3 | C1-C2-C3-O4 178°; C2-C3-O5-C6 -180°; C3-O5-C6-S7 180°; O5-C6-S7-C8 -70° | 1.56 |
| 4 | C1-C2-C3-O4 0°; C2-C3-O5-C6 -180°; C3-O5-C6-S7 180°; O5-C6-S7-C8 -180° | 12.48 |
| 5 | C1-C2-C3-O4 180°; C2-C3-O5-C6 180°; C3-O5-C6-S7 -180°; O5-C6-S7-C8 180° | 14.07 |